Bonds broken and formed (calculated, isolated molecules, 298.15 K, bond dissociation enthalpies in kJ/mol, ±2 kJ/mol):

CCCNC(=O)OCS + N (ammonia) → NS + CCCNC(=O)OC
Broken: S-C in CCCNC(=O)OCS 313.1, N-H in N (ammonia) 448.6
Formed: S-N in NS 278.6, C-H in CCCNC(=O)OC 414.1
ΔH = 761.7 - 692.7 = 69.0 kJ/mol

CCCNC(=O)OC[N+](=O)[O-] + ClCl (chlorine) → CCCNC(=O)OC(Cl)[N+](=O)[O-] + Cl (hydrogen chloride)
Broken: C-H in CCCNC(=O)OC[N+](=O)[O-] 412.3, Cl-Cl in ClCl (chlorine) 242.0
Formed: C-Cl in CCCNC(=O)OC(Cl)[N+](=O)[O-] 321.4, H-Cl in Cl (hydrogen chloride) 431.1
ΔH = 654.3 - 752.5 = -98.2 kJ/mol

CCCOC(=O)NCC + BrBr (bromine) → CCCOC(=O)NCBr + CBr (bromomethane)
Broken: C-C in CCCOC(=O)NCC 351.4, Br-Br in BrBr (bromine) 192.5
Formed: C-Br in CCCOC(=O)NCBr 271.1, C-Br in CBr (bromomethane) 293.5
ΔH = 543.9 - 564.6 = -20.7 kJ/mol

CCCOC(=O)NCC(C)(C)C + CCl (chloromethane) → COC(=O)NCC(C)(C)C + CCCCl
Broken: O-C in CCCOC(=O)NCC(C)(C)C 374.1, C-Cl in CCl (chloromethane) 349.7
Formed: O-C in COC(=O)NCC(C)(C)C 364.2, C-Cl in CCCCl 356.2
ΔH = 723.8 - 720.4 = 3.4 kJ/mol